## (NaBr)24 clusters by shape (±1.7 kJ/mol), computed

shape: block of 3 × 4 × 4 atoms, stack of 4 rings of 12 atoms, stack of 6 rings of 8 atoms, stack of 8 rings of 6 atoms, block of 2 × 4 × 6 atoms
neighbours per atom: 4.3, 3.5, 3.7, 3.8, 4.2
length × width × height (Å): 9.0 × 9.0 × 6.0, 10.8 × 10.8 × 8.7, 14.3 × 7.1 × 7.1, 19.9 × 5.9 × 5.2, 14.5 × 8.8 × 3.2
energy above the lowest of the shapes tried (kJ/mol): 0, 353, 236, 180, 58

Lowest (Å):
Na (0.16, 0.29, 0.28); Br (-0.06, -0.03, 3.00); Na (0.08, 0.11, 5.89); Br (0.08, 0.05, 8.69); Br (-0.06, 3.00, -0.04); Na (0.00, 2.91, 2.90); Br (-0.11, 2.96, 5.78); Na (0.10, 2.85, 8.63); Na (0.08, 5.90, 0.11); Br (-0.11, 5.79, 2.96); Na (0.01, 5.84, 5.84); Br (-0.04, 5.75, 8.78); Br (0.09, 8.70, 0.04); Na (0.09, 8.64, 2.85); Br (-0.04, 8.78, 5.75); Na (0.19, 8.47, 8.46); Br (2.90, -0.04, -0.05); Na (2.91, 0.03, 2.91); Br (2.91, -0.10, 5.76); Na (2.92, 0.09, 8.64); Na (2.90, 2.92, 0.02); Br (2.91, 2.92, 2.92); Na (2.91, 2.87, 5.86); Br (2.93, 2.97, 8.83); Br (2.91, 5.77, -0.09); Na (2.91, 5.87, 2.88); Br (2.92, 5.81, 5.82); Na (2.93, 5.82, 8.72); Na (2.92, 8.65, 0.09); Br (2.92, 8.84, 2.97); Na (2.92, 8.71, 5.82); Br (2.93, 8.78, 8.78); Na (5.63, 0.27, 0.26); Br (5.87, -0.04, 2.98); Na (5.74, 0.11, 5.88); Br (5.75, 0.04, 8.68); Br (5.87, 2.99, -0.05); Na (5.82, 2.90, 2.88); Br (5.93, 2.96, 5.77); Na (5.75, 2.84, 8.61); Na (5.74, 5.89, 0.10); Br (5.94, 5.78, 2.95); Na (5.83, 5.84, 5.83); Br (5.89, 5.74, 8.77); Br (5.76, 8.69, 0.04); Na (5.75, 8.63, 2.84); Br (5.89, 8.77, 5.74); Na (5.66, 8.46, 8.46)

* * *

## AgCl clusters by size (errors not measured)

units,neighbours per atom,mean bond (Å),"binding energy per unit, from single units (eV)"
2,2.0,2.48,0.95
3,2.0,2.38,1.56
4,2.0,2.35,1.64
5,2.0,2.34,1.64
6,3.0,2.60,1.73